**Isomers (computed, isolated molecules, 298.15 K, machine-learned potential, ±1.6 kJ/mol)**

C12H23BBrO2P

isomer	enthalpy above the lowest of these (kJ/mol)
CP(C)[C@]12CCC[C@@]1(B(O)O)CCC[C@H](Br)C2	0
CP(C)[C@]12CCC[C@@]1(B(O)O)CCC[C@@H](Br)C2	7
CP(C)[C@]12CCC[C@]1(B(O)O)CCC[C@H](Br)C2	17
CP(C)[C@]12CCC[C@]1(B(O)O)CCC[C@@H](Br)C2	18

C8H9NOS

isomer	enthalpy above the lowest of these (kJ/mol)
C=Cc1cscc1NC(C)=O	0
C=C/C=C(\CC#N)C(=O)SC	84